## Acidities of C=C(S)c1cc(S)co1 (calculated, gas phase, 298.15 K, machine-learned potential, ±0.02 eV)

ion formed: atom | deprotonation enthalpy (eV)
C=C([S-])c1cc(S)co1: S | 14.581
C=C(S)c1cc([S-])co1: S | 14.612